Isomers (calculated, gas phase, 298.15 K, ±1.2 kJ/mol):

C5H12N2S2

isomer: relative enthalpy (kJ/mol)
- CSN1CCN(S)CC1: 126.5
- CC(C)(C)NC(=S)NS: 6.4
- CSNC(=S)NC(C)C: 0.0

C12H12O3

- C=CO[C@H](/C=C\C=O)Oc1ccccc1: 14.1
- C=CO[C@H](/C=C/C=O)Oc1ccccc1: 0.0

C8H13F2N

- CN(C)/C=C(\C(F)F)C1CC1: 5.0
- CN(C)/C=C(/C(F)F)C1CC1: 0.0

C18H21N3O

- O=C(Nc1cc2ccccc2cn1)[C@]12CCC[C@@H]1CCCN2: 15.1
- O=C(Nc1cc2ccccc2cn1)[C@]12CCC[C@H]1CCCN2: 0.0